**Reaction energies (computed, gas phase, 298.15 K, ±0.03 eV)**

reaction: heat of reaction (eV)
NCOC(F)(F)F + ClCl → NC(Cl)OC(F)(F)F + Cl: -1.189
NCOc1ccccc1 + ClCl → NCOc1ccc(Cl)cc1 + Cl: -1.261
NCOc1ccccc1 + ClCl → NCOc1cccc(Cl)c1 + Cl: -1.284
NCc1ccncc1 + O[N+](=O)[O-] → NCc1ccnc([N+](=O)[O-])c1 + O: -1.274
NCc1ccncc1 + ClCl → NCc1ccncc1Cl + Cl: -1.269